# Computed tautomers (isolated molecules, 298.15 K, ±0.011 eV)

tautomer A  tautomer B  ΔH (A to B) (eV)  ΔG (A to B) (eV)
CNC(C)=S    CN=C(C)S    0.347             0.350
C=C(S)NC    CN=C(C)S    -0.407            -0.431